Molecules relaxed and distorted, computed positions (Å). Atoms in the order of the SMILES, hydrogens last

## C[Si](C)(C)[C@H]1O[C@@H]1C1CCC1

Relaxed:
29
positions
C -2.063 1.722 -1.352
Si -1.222 0.118 -1.792
C -0.341 0.270 -3.428
C -2.448 -1.292 -1.841
C 0.064 -0.255 -0.481
O 0.960 0.861 -0.180
C 0.081 0.396 0.839
C 0.731 -0.244 2.025
C 1.613 0.652 2.930
C 2.585 -0.538 3.077
C 1.959 -1.153 1.806
H -2.697 1.617 -0.471
H -1.323 2.497 -1.152
H -2.694 2.064 -2.175
H 0.153 -0.664 -3.699
H -1.037 0.525 -4.229
H 0.419 1.050 -3.381
H -1.947 -2.243 -2.027
H -2.992 -1.378 -0.900
H -3.179 -1.143 -2.637
H 0.603 -1.201 -0.521
H -0.716 1.099 1.071
H -0.029 -0.754 2.619
H 2.057 1.456 2.346
H 1.165 1.063 3.832
H 2.355 -1.133 3.960
H 3.651 -0.324 3.063
H 1.797 -2.228 1.784
H 2.499 -0.842 0.912

42.0 kcal/mol higher:
29
positions
C -2.000 1.734 -1.354
Si -1.242 0.083 -1.760
C -0.293 0.261 -3.420
C -2.387 -1.361 -1.787
C 0.142 -0.219 -0.463
O 0.936 0.905 -0.175
C 0.087 0.399 0.792
C 0.788 -0.200 2.010
C 1.569 0.698 2.936
C 2.590 -0.527 3.026
C 1.965 -1.151 1.795
H -2.699 1.573 -0.402
H -1.397 2.512 -1.153
H -2.763 2.088 -2.075
H 0.066 -0.658 -3.742
H -1.046 0.464 -4.247
H 0.424 1.024 -3.377
H -1.944 -2.248 -1.931
H -2.953 -1.298 -0.905
H -3.157 -1.179 -2.672
H 0.611 -1.255 -0.593
H -0.769 1.090 1.008
H -0.091 -0.764 2.683
H 2.061 1.474 2.312
H 1.177 1.030 3.831
H 2.334 -1.098 4.019
H 3.659 -0.351 3.009
H 1.768 -2.221 1.844
H 2.512 -0.841 0.919

## NC(=O)C/C(S)=N\O

60.5 kcal/mol higher:
14
positions
N -1.078 0.887 -0.842
C -0.197 1.534 -0.255
O 0.321 2.624 -0.384
C 0.181 0.595 0.891
C 0.822 -0.670 0.401
S 2.570 -0.631 0.273
N 0.218 -1.747 0.065
O -1.188 -1.594 0.187
H -1.401 1.598 -1.886
H -1.509 0.119 -0.965
H -0.712 0.334 1.457
H 0.871 1.140 1.529
H 2.672 -1.869 -0.226
H -1.496 -2.484 -0.002

Relaxed:
14
positions
N -1.152 1.052 -1.083
C -0.197 1.534 -0.255
O 0.321 2.624 -0.384
C 0.181 0.595 0.891
C 0.822 -0.670 0.401
S 2.570 -0.631 0.273
N 0.218 -1.747 0.065
O -1.188 -1.594 0.187
H -1.401 1.598 -1.886
H -1.509 0.119 -0.965
H -0.712 0.334 1.457
H 0.871 1.140 1.529
H 2.672 -1.869 -0.226
H -1.496 -2.484 -0.002

## c1coc(C[SiH2][C@H]2CO2)c1

158.1 kcal/mol higher:
20
positions
C -3.023 -0.711 0.648
C -2.288 -0.979 2.020
O -1.055 -0.881 1.826
C -0.790 -1.162 0.607
C 0.725 -1.306 0.320
Si 1.570 0.349 0.481
C 0.993 1.408 -0.889
C 1.702 2.322 -1.868
O 1.171 0.751 -2.228
C -1.779 -1.040 -0.196
H -3.911 -0.791 0.449
H -2.720 -0.752 2.697
H 1.190 -2.023 1.049
H 1.014 -1.810 -0.576
H 3.064 0.128 -0.095
H 1.766 0.994 1.730
H -0.061 1.831 -0.702
H 2.882 2.144 -1.551
H 1.284 3.042 -2.549
H -1.638 -1.099 -1.192

Relaxed:
20
positions
C -2.857 -0.879 0.717
C -2.348 -0.824 1.970
O -0.996 -0.997 1.944
C -0.642 -1.175 0.639
C 0.808 -1.327 0.360
Si 1.690 0.332 0.375
C 0.891 1.409 -0.922
C 1.700 2.118 -1.926
O 1.086 0.883 -2.268
C -1.741 -1.105 -0.154
H -3.892 -0.775 0.445
H -2.784 -0.684 2.941
H 1.262 -2.014 1.076
H 0.935 -1.752 -0.636
H 3.110 0.163 0.001
H 1.590 0.967 1.704
H -0.113 1.792 -0.767
H 2.780 2.092 -1.861
H 1.274 2.984 -2.416
H -1.751 -1.205 -1.226

## COCc1cccc(/C=C\C(F)(F)F)c1

Relaxed:
26
positions
C -2.862 -0.473 -1.317
O -2.559 -1.816 -1.003
C -1.167 -2.052 -0.964
C -0.485 -1.340 0.178
C -0.904 -1.575 1.489
C -0.276 -0.933 2.547
C 0.769 -0.049 2.303
C 1.176 0.225 0.996
C 2.278 1.177 0.796
C 2.479 2.064 -0.185
C 1.567 2.372 -1.328
F 1.747 1.542 -2.372
F 1.811 3.609 -1.781
F 0.272 2.320 -1.009
C 0.546 -0.441 -0.059
H -3.942 -0.398 -1.391
H -2.412 -0.185 -2.272
H -2.505 0.213 -0.543
H -1.058 -3.130 -0.855
H -0.705 -1.752 -1.911
H -1.718 -2.264 1.669
H -0.592 -1.125 3.562
H 1.265 0.444 3.129
H 3.032 1.165 1.575
H 3.371 2.674 -0.178
H 0.870 -0.270 -1.076

32.2 kcal/mol higher:
26
positions
C -2.862 -0.473 -1.317
O -2.559 -1.816 -1.003
C -1.167 -2.052 -0.964
C -0.485 -1.340 0.178
C -0.904 -1.575 1.489
C -0.276 -0.933 2.547
C 0.769 -0.049 2.303
C 1.176 0.225 0.996
C 2.278 1.177 0.796
C 2.479 2.064 -0.185
C 1.567 2.372 -1.328
F 1.747 1.542 -2.372
F 1.811 3.609 -1.781
F 0.272 2.320 -1.009
C 0.481 -0.476 0.145
H -3.942 -0.398 -1.391
H -2.412 -0.185 -2.272
H -2.505 0.213 -0.543
H -1.058 -3.130 -0.855
H -0.705 -1.752 -1.911
H -1.718 -2.264 1.669
H -0.592 -1.125 3.562
H 1.265 0.444 3.129
H 3.032 1.165 1.575
H 3.371 2.674 -0.178
H 0.870 -0.270 -1.076